# Computed bond lengths and angles (gas phase, atoms numbered as in the SMILES, hydrogens last)

## CC(=O)Nc1cccc(C(=O)OCCO)c1

bond	length (Å)
C1-C2	1.510
C2=O3	1.214
C2-N4	1.372
N4-C5	1.404
C5:C6	1.397
C6:C7	1.391
C7:C8	1.388
C8:C9	1.394
C9-C10	1.486
C10=O11	1.206
C10-O12	1.344
O12-C13	1.439
C13-C14	1.505
C14-O15	1.413
C9:C16	1.389
C16:C5	1.393

angle	value (degrees)
C1-C2-O3	122.1
C1-C2-N4	114.0
O3-C2-N4	123.9
C2-N4-C5	128.6
N4-C5-C6	123.5
N4-C5-C16	116.9
C6-C5-C16	119.6
C5-C6-C7	119.3
C6-C7-C8	121.5
C7-C8-C9	118.9
C8-C9-C10	122.6
C8-C9-C16	120.3
C10-C9-C16	117.1
C9-C10-O11	124.3

## CC(=O)Nc1cccc(C(=O)OCF)c1

bond	length (Å)
C1-C2	1.510
C2=O3	1.214
C2-N4	1.372
N4-C5	1.404
C5:C6	1.398
C6:C7	1.391
C7:C8	1.388
C8:C9	1.394
C9-C10	1.482
C10=O11	1.202
C10-O12	1.363
O12-C13	1.399
C13-F14	1.365
C9:C15	1.390
C15:C5	1.393

angle	value (degrees)
C1-C2-O3	122.4
C1-C2-N4	113.7
O3-C2-N4	123.8
C2-N4-C5	128.6
N4-C5-C6	123.5
N4-C5-C15	117.0
C6-C5-C15	119.5
C5-C6-C7	119.4
C6-C7-C8	121.5
C7-C8-C9	118.7
C8-C9-C10	122.6
C8-C9-C15	120.4
C10-C9-C15	117.0
C9-C10-O11	124.9

## CC(=O)OCOC(=O)c1cccc(Br)c1

bond	length (Å)
C1-C2	1.496
C2=O3	1.200
C2-O4	1.362
O4-C5	1.409
C5-O6	1.413
O6-C7	1.356
C7=O8	1.202
C7-C9	1.486
C9:C10	1.393
C10:C11	1.389
C11:C12	1.390
C12:C13	1.390
C13-Br14	1.888
C13:C15	1.385
C15:C9	1.394

angle	value (degrees)
C1-C2-O3	126.3
C1-C2-O4	110.4
O3-C2-O4	123.3
C2-O4-C5	115.3
O4-C5-O6	110.3
C5-O6-C7	115.6
O6-C7-O8	123.8
O6-C7-C9	111.6
O8-C7-C9	124.7
C7-C9-C10	122.0
C7-C9-C15	117.3
C10-C9-C15	120.7
C9-C10-C11	119.5
C10-C11-C12	120.5

## CC(=O)OCOC(=O)c1cccc(C(N)=O)c1

bond	length (Å)
C1-C2	1.496
C2=O3	1.200
C2-O4	1.361
O4-C5	1.411
C5-O6	1.411
O6-C7	1.358
C7=O8	1.202
C7-C9	1.484
C9:C10	1.393
C10:C11	1.389
C11:C12	1.389
C12:C13	1.394
C13-C14	1.498
C14-N15	1.362
C14=O16	1.216
C13:C17	1.392
C17:C9	1.394

angle	value (degrees)
C1-C2-O3	126.3
C1-C2-O4	110.4
O3-C2-O4	123.3
C2-O4-C5	115.2
O4-C5-O6	110.5
C5-O6-C7	115.8
O6-C7-O8	123.6
O6-C7-C9	111.5
O8-C7-C9	124.9
C7-C9-C10	118.1
C7-C9-C17	121.6
C10-C9-C17	120.3
C9-C10-C11	119.8
C10-C11-C12	120.0

## CC(=O)OCOC(=O)c1cccc(C2CC2)c1

bond	length (Å)
C1-C2	1.497
C2=O3	1.200
C2-O4	1.361
O4-C5	1.412
C5-O6	1.410
O6-C7	1.359
C7=O8	1.203
C7-C9	1.483
C9:C10	1.393
C10:C11	1.390
C11:C12	1.389
C12:C13	1.399
C13-C14	1.483
C14-C15	1.509
C15-C16	1.496
C13:C17	1.392
C17:C9	1.394
C16-C14	1.508

angle	value (degrees)
C1-C2-O3	126.2
C1-C2-O4	110.4
O3-C2-O4	123.4
C2-O4-C5	115.3
O4-C5-O6	110.3
C5-O6-C7	115.6
O6-C7-O8	123.3
O6-C7-C9	111.7
O8-C7-C9	125.0
C7-C9-C10	121.9
C7-C9-C17	117.6
C10-C9-C17	120.5
C9-C10-C11	118.9
C10-C11-C12	120.5

## CC(=O)OCOC(=O)c1cccc(CN)c1

bond	length (Å)
C1-C2	1.497
C2=O3	1.200
C2-O4	1.361
O4-C5	1.412
C5-O6	1.410
O6-C7	1.360
C7=O8	1.203
C7-C9	1.483
C9:C10	1.392
C10:C11	1.388
C11:C12	1.390
C12:C13	1.396
C13-C14	1.508
C14-N15	1.461
C13:C16	1.391
C16:C9	1.396

angle	value (degrees)
C1-C2-O3	126.2
C1-C2-O4	110.3
O3-C2-O4	123.5
C2-O4-C5	115.4
O4-C5-O6	110.2
C5-O6-C7	115.5
O6-C7-O8	123.3
O6-C7-C9	111.8
O8-C7-C9	124.9
C7-C9-C10	117.9
C7-C9-C16	121.9
C10-C9-C16	120.3
C9-C10-C11	119.5
C10-C11-C12	120.2